# Conformers, calculated (isolated molecules, atoms numbered as in the SMILES, hydrogens last, from a machine-learned potential, ±0.004 eV)

## C=C[C@@H](S/C=C\CCl)[Si](C)(C)C

conformer: shape | relative energy (eV)
1: C1-C2-C3-S4 123°; C2-C3-S4-C5 -64°; C3-S4-C5-C6 -151°; C5-C6-C7-Cl8 128°; C2-C3-Si9-C10 -61° | 0.000
2: C1-C2-C3-S4 127°; C2-C3-S4-C5 -60°; C3-S4-C5-C6 151°; C5-C6-C7-Cl8 -127°; C2-C3-Si9-C10 -61° | 0.016
3: C1-C2-C3-S4 127°; C2-C3-S4-C5 -61°; C3-S4-C5-C6 160°; C5-C6-C7-Cl8 94°; C2-C3-Si9-C10 61° | 0.021
4: C1-C2-C3-S4 122°; C2-C3-S4-C5 -65°; C3-S4-C5-C6 -80°; C5-C6-C7-Cl8 106°; C2-C3-Si9-C10 58° | 0.067

## CC(=O)[C@@H]1CNC[C@@H](NN)[C@@H]1S(N)(=O)=O

1: C1-C2-C4-C5 -116°; C7-C8-N9-N10 74°; C8-N9-N10-H27 -144°; C8-C11-S12-N13 174°; C11-S12-N13-H30 -109°; C2 on C4 axial; N9 on C8 equatorial; S12 on C11 equatorial; hydrogen bond N6-H···O3 2.29 Å; hydrogen bond N10-H···O14 2.28 Å | 0.000
2: C1-C2-C4-C5 -72°; C7-C8-N9-N10 -77°; C8-N9-N10-H27 155°; C8-C11-S12-N13 -31°; C11-S12-N13-H30 159°; C2 on C4 axial; N9 on C8 equatorial; S12 on C11 equatorial; hydrogen bond N13-H···O3 2.07 Å | 0.007
3: C1-C2-C4-C5 -49°; C7-C8-N9-N10 76°; C8-N9-N10-H27 -74°; C8-C11-S12-N13 -30°; C11-S12-N13-H30 153°; C2 on C4 axial; N9 on C8 equatorial; S12 on C11 equatorial; hydrogen bond N13-H···O3 2.12 Å | 0.016
4: C1-C2-C4-C5 -111°; C7-C8-N9-N10 -73°; C8-N9-N10-H27 -34°; C8-C11-S12-N13 167°; C11-S12-N13-H30 -107°; C2 on C4 axial; N9 on C8 equatorial; S12 on C11 equatorial; hydrogen bond N6-H···O3 2.28 Å; hydrogen bond N9-H···O15 2.05 Å | 0.124
5: C1-C2-C4-C5 -152°; C7-C8-N9-N10 -77°; C8-N9-N10-H27 35°; C8-C11-S12-N13 -83°; C11-S12-N13-H30 -88°; C2 on C4 equatorial; N9 on C8 axial; S12 on C11 axial; hydrogen bond N13-H···O3 2.26 Å | 0.126

## CC(=O)[C@@H]1CNC[C@@H](NN)[C@H]1S(N)(=O)=O

1: C1-C2-C4-C5 -89°; C7-C8-N9-N10 -78°; C8-N9-N10-H27 -35°; C8-C11-S12-N13 -138°; C11-S12-N13-H30 77°; C2 on C4 equatorial; N9 on C8 axial; S12 on C11 equatorial; hydrogen bond N13-H···O3 2.10 Å | 0.000
2: C1-C2-C4-C5 47°; C7-C8-N9-N10 -76°; C8-N9-N10-H27 157°; C8-C11-S12-N13 85°; C11-S12-N13-H30 79°; C2 on C4 equatorial; N9 on C8 axial; S12 on C11 equatorial; hydrogen bond N13-H···O3 2.16 Å | 0.059
3: C1-C2-C4-C5 52°; C7-C8-N9-N10 68°; C8-N9-N10-H27 -150°; C8-C11-S12-N13 -165°; C11-S12-N13-H30 130°; C2 on C4 equatorial; N9 on C8 axial; S12 on C11 equatorial; hydrogen bond N10-H···O15 2.24 Å | 0.110
4: C1-C2-C4-C5 -158°; C7-C8-N9-N10 -178°; C8-N9-N10-H27 144°; C8-C11-S12-N13 -175°; C11-S12-N13-H30 -120°; C2 on C4 axial; N9 on C8 equatorial; S12 on C11 axial; hydrogen bond N10-H···O14 2.23 Å | 0.149
5: C1-C2-C4-C5 51°; C7-C8-N9-N10 -79°; C8-N9-N10-H27 -35°; C8-C11-S12-N13 -169°; C11-S12-N13-H30 -104°; C2 on C4 equatorial; N9 on C8 axial; S12 on C11 equatorial; hydrogen bond N9-H···O15 2.16 Å | 0.151